# Enthalpies of homolysis of C#CCSCCl, calculated (gas phase, 298.15 K, ±1.8 kJ/mol)

bond	radicals formed	enthalpy of homolysis (kJ/mol)
C-S	C#C[CH2] + [S]CCl	265
C-S	C#CC[S] + [CH2]Cl	307
C-Cl	C#CCS[CH2] + chlorine atom ([Cl])	323
C-H	C#C[CH]SCCl + hydrogen atom ([H])	355
C-H	C#CCS[CH]Cl + hydrogen atom ([H])	393
C-C	[C]#C + [CH2]SCCl	494
C-H	[C]#CCSCCl + hydrogen atom ([H])	559